**Bond strengths (calculated, isolated molecules, 298.15 K, from a machine-learned potential, ±0.5 kcal/mol)**

C#Cc1csc(C#N)n1:

{"bond": "C-H", "radicals_formed": "C#Cc1[c]sc(C#N)n1 + hydrogen atom, [H]", "bond_dissociation_enthalpy_kcal_per_mol": 119.7}
{"bond": "C-C", "radicals_formed": "C#Cc1cs[c]n1 + [C]#N", "bond_dissociation_enthalpy_kcal_per_mol": 127.2}
{"bond": "C-H", "radicals_formed": "[C]#Cc1csc(C#N)n1 + hydrogen atom, [H]", "bond_dissociation_enthalpy_kcal_per_mol": 132.5}
{"bond": "C-C", "radicals_formed": "[C]#C + N#Cc1n[c]cs1", "bond_dissociation_enthalpy_kcal_per_mol": 140.2}

C#Cc1csc(C(=O)OC)n1:

{"bond": "C-O", "radicals_formed": "C#Cc1csc(C([O])=O)n1 + methyl radical, [CH3]", "bond_dissociation_enthalpy_kcal_per_mol": 89.8}
{"bond": "C-H", "radicals_formed": "C#Cc1csc(C(=O)O[CH2])n1 + hydrogen atom, [H]", "bond_dissociation_enthalpy_kcal_per_mol": 99.5}
{"bond": "C-O", "radicals_formed": "C#Cc1csc([C]=O)n1 + methoxy radical, C[O]", "bond_dissociation_enthalpy_kcal_per_mol": 100.2}
{"bond": "C-C", "radicals_formed": "C#Cc1cs[c]n1 + CO[C]=O", "bond_dissociation_enthalpy_kcal_per_mol": 103.7}
{"bond": "C-H", "radicals_formed": "C#Cc1[c]sc(C(=O)OC)n1 + hydrogen atom, [H]", "bond_dissociation_enthalpy_kcal_per_mol": 119.2}
{"bond": "C-H", "radicals_formed": "[C]#Cc1csc(C(=O)OC)n1 + hydrogen atom, [H]", "bond_dissociation_enthalpy_kcal_per_mol": 131.5}
{"bond": "C-C", "radicals_formed": "[C]#C + COC(=O)c1n[c]cs1", "bond_dissociation_enthalpy_kcal_per_mol": 140.1}

C#Cc1csc(C(C)(C)C)n1:

{"bond": "C-C", "radicals_formed": "C#Cc1csc([C](C)C)n1 + methyl radical, [CH3]", "bond_dissociation_enthalpy_kcal_per_mol": 73.4}
{"bond": "C-C", "radicals_formed": "C#Cc1cs[c]n1 + tert-butyl radical, C[C](C)C", "bond_dissociation_enthalpy_kcal_per_mol": 101.8}
{"bond": "C-H", "radicals_formed": "C#Cc1csc(C([CH2])(C)C)n1 + hydrogen atom, [H]", "bond_dissociation_enthalpy_kcal_per_mol": 101.9}
{"bond": "C-H", "radicals_formed": "C#Cc1[c]sc(C(C)(C)C)n1 + hydrogen atom, [H]", "bond_dissociation_enthalpy_kcal_per_mol": 118.9}
{"bond": "C-H", "radicals_formed": "[C]#Cc1csc(C(C)(C)C)n1 + hydrogen atom, [H]", "bond_dissociation_enthalpy_kcal_per_mol": 129.7}
{"bond": "C-C", "radicals_formed": "[C]#C + CC(C)(C)c1n[c]cs1", "bond_dissociation_enthalpy_kcal_per_mol": 139.8}